# Calculated conformers (isolated molecules, atoms numbered as in the SMILES, hydrogens last, from a machine-learned potential, ±0.1 kcal/mol)

## C=C[C@]1(CC)C[C@]2(O)CC[C@H](N)C[C@@]2(N(CC)[C@H]2C[C@@H]3C[C@@H]3N2)C1

conformer: shape, relative energy (kcal/mol)
- 1: C1-C2-C3-C4 98°; C2-C3-C4-C5 56°; C6-C7-O8-H35 -59°; C10-C11-N12-H41 -55°; C13-C14-N15-C16 41°, 0.00
- 2: C1-C2-C3-C4 -61°; C2-C3-C4-C5 -56°; C6-C7-O8-H35 -72°; C10-C11-N12-H41 -167°; C13-C14-N15-C16 -93°; C6 on C7 equatorial; O8 on C7 axial; N12 on C11 axial; N15 on C14 axial; C24 on C14 equatorial, 0.64
- 3: C1-C2-C3-C4 -91°; C2-C3-C4-C5 68°; C6-C7-O8-H35 38°; C10-C11-N12-H41 -67°; C13-C14-N15-C16 -151°; C6 on C7 equatorial; O8 on C7 axial; N12 on C11 axial; N15 on C14 axial; C24 on C14 equatorial, 1.91
- 4: C1-C2-C3-C4 94°; C2-C3-C4-C5 -65°; C6-C7-O8-H35 41°; C10-C11-N12-H41 44°; C13-C14-N15-C16 82°; C6 on C7 equatorial; O8 on C7 axial; N12 on C11 axial; N15 on C14 axial; C24 on C14 equatorial; hydrogen bond N12-H···N15 2.18 Å, 2.67
- 5: C1-C2-C3-C4 91°; C2-C3-C4-C5 58°; C6-C7-O8-H35 -67°; C10-C11-N12-H41 -174°; C13-C14-N15-C16 68°; C6 on C7 equatorial; O8 on C7 axial; N12 on C11 axial; N15 on C14 axial; C24 on C14 equatorial, 5.53

## C=C[C@]1(CC)C[C@]2(O)CC[C@@H](N)C[C@]2(N(CC)[C@H]2C[C@@H]3C[C@@H]3N2)C1

- 1: C1-C2-C3-C4 -108°; C2-C3-C4-C5 67°; C6-C7-O8-H35 132°; C10-C11-N12-H41 58°; C13-C14-N15-C16 -71°; hydrogen bond O8-H···N15 2.01 Å, 0.00
- 2: C1-C2-C3-C4 -115°; C2-C3-C4-C5 63°; C6-C7-O8-H35 109°; C10-C11-N12-H41 -55°; C13-C14-N15-C16 60°; hydrogen bond O8-H···N23 1.86 Å, 1.50
- 3: C1-C2-C3-C4 -100°; C2-C3-C4-C5 -57°; C6-C7-O8-H35 54°; C10-C11-N12-H41 53°; C13-C14-N15-C16 -74°; hydrogen bond O8-H···N23 1.73 Å; hydrogen bond N12-H···O8 2.03 Å, 2.08
- 4: C1-C2-C3-C4 -98°; C2-C3-C4-C5 -57°; C6-C7-O8-H35 -63°; C10-C11-N12-H41 52°; C13-C14-N15-C16 -52°; hydrogen bond N12-H···O8 2.01 Å, 4.73
- 5: C1-C2-C3-C4 -101°; C2-C3-C4-C5 -47°; C6-C7-O8-H35 164°; C10-C11-N12-H41 59°; C13-C14-N15-C16 -161°; hydrogen bond O8-H···N15 2.15 Å, 5.92

## O=C[C@]1(S)C[C@H](CN[C@]23CCC[C@H]2CNCC3)CN1

- 1: O1-C2-C3-S4 -102°; C2-C3-S4-H21 55°; C5-C6-C7-N8 -47°; C6-C7-N8-C9 -174°; C7-N8-C9-C10 64°; N8 on C9 axial; C10 on C9 equatorial; C12 on C13 axial; hydrogen bond N8-H···N19 2.18 Å, 0.00
- 2: O1-C2-C3-S4 -135°; C2-C3-S4-H21 73°; C5-C6-C7-N8 -63°; C6-C7-N8-C9 -169°; C7-N8-C9-C10 -49°; N8 on C9 axial; C10 on C9 equatorial; C12 on C13 axial, 1.35
- 3: O1-C2-C3-S4 110°; C2-C3-S4-H21 58°; C5-C6-C7-N8 178°; C6-C7-N8-C9 -176°; C7-N8-C9-C10 62°; N8 on C9 axial; C10 on C9 equatorial; C12 on C13 axial, 2.37
- 4: O1-C2-C3-S4 102°; C2-C3-S4-H21 -59°; C5-C6-C7-N8 -179°; C6-C7-N8-C9 176°; C7-N8-C9-C10 -65°; N8 on C9 axial; C10 on C9 equatorial; C12 on C13 axial, 2.41
- 5: O1-C2-C3-S4 118°; C2-C3-S4-H21 59°; C5-C6-C7-N8 66°; C6-C7-N8-C9 -172°; C7-N8-C9-C10 62°; N8 on C9 axial; C10 on C9 equatorial; C12 on C13 axial, 3.41